Computed proton affinities (gas phase, 298.15 K, ±2 kJ/mol):

C#Cc1c(Br)cccc1C(C)=O

ion formed                 atom  proton affinity (kJ/mol)
C#Cc1c(Br)cccc1C(C)=[OH+]  O     878

C#Cc1c(C#N)cccc1C(C)C

ion formed                 atom  proton affinity (kJ/mol)
C#Cc1c(C#[NH+])cccc1C(C)C  N     831